## Vibrations, calculated (gas phase, harmonic)

### C#CCOC(=O)CC(F)(F)F, C6H5F3O2

Harmonic vibrations (cm^-1): 19, 56, 85, 89, 151, 163, 268, 306, 313, 338, 348, 515, 532, 538, 604, 651, 660, 692, 761, 870, 946, 948, 995, 1020, 1045, 1150, 1156, 1251, 1269, 1314, 1320, 1399, 1439, 1460, 1502, 1819, 2193, 3076, 3093, 3121, 3146, 3464
Zero-point energy: 65.9 kcal/mol
Entropy at 298.15 K (vibrations below 60 cm^-1 counted as 60): 437.6 J/(mol K)
Rotational constants (GHz): 3.332, 0.443, 0.422

### C#CCOC(=O)CC1CC1, C8H10O2

Harmonic vibrations (cm^-1): 18, 55, 69, 89, 160, 167, 277, 305, 313, 361, 399, 534, 587, 644, 685, 713, 778, 816, 854, 908, 921, 972, 996, 1019, 1021, 1052, 1054, 1078, 1135, 1161, 1201, 1209, 1235, 1267, 1273, 1357, 1405, 1445, 1464, 1477, 1502, 1523, 1801, 2191, 3046, 3072, 3089, 3116, 3144, 3149, 3184, 3231, 3245, 3465
Zero-point energy: 101.8 kcal/mol
Entropy at 298.15 K (vibrations below 60 cm^-1 counted as 60): 429.9 J/(mol K)
Rotational constants (GHz): 4.640, 0.517, 0.489

### C#CCOC(=O)CC1CCC1, C9H12O2

Harmonic vibrations (cm^-1): 18, 58, 66, 78, 138, 153, 185, 270, 304, 314, 336, 420, 524, 591, 638, 645, 683, 713, 774, 803, 891, 916, 930, 938, 968, 987, 996, 1020, 1046, 1067, 1130, 1159, 1197, 1212, 1230, 1259, 1260, 1267, 1271, 1282, 1298, 1357, 1400, 1427, 1462, 1484, 1492, 1502, 1519, 1795, 2191, 3042, 3049, 3052, 3069, 3070, 3071, 3087, 3114, 3115, 3126, 3138, 3465
Zero-point energy: 120.2 kcal/mol
Entropy at 298.15 K (vibrations below 60 cm^-1 counted as 60): 449.3 J/(mol K)
Rotational constants (GHz): 4.127, 0.407, 0.388

### C#CCOC(=O)CCC, C7H10O2

Harmonic vibrations (cm^-1): 25, 62, 100, 114, 168, 189, 255, 305, 315, 334, 424, 540, 588, 646, 666, 686, 800, 885, 902, 935, 993, 1020, 1042, 1075, 1110, 1138, 1223, 1260, 1267, 1309, 1380, 1392, 1418, 1425, 1468, 1492, 1502, 1508, 1518, 1796, 2191, 3038, 3048, 3056, 3071, 3090, 3100, 3115, 3116, 3127, 3464
Zero-point energy: 98.2 kcal/mol
Entropy at 298.15 K (vibrations below 60 cm^-1 counted as 60): 418.3 J/(mol K)
Rotational constants (GHz): 4.995, 0.666, 0.641

### C#CCOC(=O)CCC=C, C8H10O2

Harmonic vibrations (cm^-1): 21, 58, 77, 91, 117, 166, 204, 278, 314, 326, 365, 452, 539, 584, 646, 653, 686, 695, 854, 875, 938, 943, 994, 1016, 1021, 1027, 1041, 1068, 1147, 1213, 1234, 1268, 1280, 1317, 1366, 1386, 1420, 1460, 1468, 1486, 1502, 1694, 1795, 2191, 3048, 3054, 3072, 3095, 3108, 3116, 3141, 3165, 3235, 3464
Zero-point energy: 101.2 kcal/mol
Entropy at 298.15 K (vibrations below 60 cm^-1 counted as 60): 439.4 J/(mol K)
Rotational constants (GHz): 3.795, 0.506, 0.497

### C#CCOC(=O)CCCl, C6H7ClO2

Harmonic vibrations (cm^-1): 39, 49, 67, 108, 132, 227, 264, 290, 334, 405, 557, 605, 645, 688, 697, 782, 789, 901, 951, 1024, 1031, 1054, 1102, 1172, 1198, 1295, 1310, 1313, 1388, 1419, 1472, 1484, 1503, 1802, 2185, 3071, 3090, 3112, 3115, 3148, 3175, 3464
Zero-point energy: 75.0 kcal/mol
Entropy at 298.15 K (vibrations below 60 cm^-1 counted as 60): 422.0 J/(mol K)
Rotational constants (GHz): 4.136, 0.487, 0.479